# Conformers (computed, isolated molecules, atoms numbered as in the SMILES, hydrogens last, from a machine-learned potential, ±0.4 kJ/mol)

## C[C@H](S)CCF

conformer	shape	ΔE (kJ/mol)
1	C1-C2-S3-H11 -56°; C1-C2-C4-C5 -170°; C2-C4-C5-F6 63°	0.00
2	C1-C2-S3-H11 65°; C1-C2-C4-C5 -169°; C2-C4-C5-F6 61°	2.56
3	C1-C2-S3-H11 178°; C1-C2-C4-C5 -64°; C2-C4-C5-F6 -60°	4.24
4	C1-C2-S3-H11 -61°; C1-C2-C4-C5 -173°; C2-C4-C5-F6 176°	4.35
5	C1-C2-S3-H11 60°; C1-C2-C4-C5 -60°; C2-C4-C5-F6 -58°	4.55

15
C[C@H](S)CCF conformer 1, 0.00 kJ/mol
C 1.152 1.227 -0.891
C 0.490 -0.079 -0.481
S -0.390 -0.845 -1.880
C -0.410 0.112 0.736
C -0.914 -1.177 1.333
F 0.169 -1.923 1.793
H 0.397 1.972 -1.146
H 1.795 1.085 -1.756
H 1.751 1.621 -0.069
H 1.257 -0.816 -0.236
H -1.174 0.209 -2.144
H -1.270 0.729 0.460
H 0.148 0.656 1.502
H -1.566 -0.991 2.185
H -1.435 -1.781 0.593

15
C[C@H](S)CCF conformer 2, 2.56 kJ/mol
C -1.726 -0.327 -0.667
C -0.451 0.342 -0.183
S 0.339 1.315 -1.512
C 0.564 -0.687 0.303
C 1.741 -0.090 1.036
F 1.286 0.588 2.163
H -1.510 -1.010 -1.488
H -2.447 0.408 -1.018
H -2.183 -0.892 0.148
H -0.673 1.024 0.637
H -0.636 2.219 -1.644
H 0.053 -1.383 0.971
H 0.937 -1.268 -0.545
H 2.281 0.628 0.422
H 2.424 -0.866 1.378

15
C[C@H](S)CCF conformer 3, 4.24 kJ/mol
C -0.703 1.494 -0.196
C -0.261 0.338 0.688
S 0.489 1.082 2.175
C 0.727 -0.597 -0.001
C 0.151 -1.315 -1.198
F -0.938 -2.087 -0.805
H -1.384 2.152 0.340
H 0.157 2.081 -0.521
H -1.223 1.126 -1.079
H -1.134 -0.229 1.005
H 0.757 -0.064 2.810
H 1.081 -1.344 0.711
H 1.599 -0.024 -0.326
H 0.886 -1.986 -1.640
H -0.203 -0.625 -1.963

15
C[C@H](S)CCF conformer 4, 4.35 kJ/mol
C 1.112 -0.288 1.544
C -0.118 -0.303 0.650
S -0.599 -2.007 0.214
C 0.076 0.586 -0.573
C -1.174 0.750 -1.403
F -0.921 1.644 -2.437
H 1.974 -0.686 1.008
H 0.955 -0.895 2.433
H 1.345 0.733 1.849
H -0.980 0.054 1.219
H 0.541 -2.314 -0.419
H 0.396 1.575 -0.235
H 0.876 0.182 -1.197
H -1.991 1.160 -0.808
H -1.492 -0.191 -1.846

## c1cc(C[C@H]2CC[C@H]3CC[C@H]32)c2cc3nc[nH]c3cc2c1

conformer	shape	ΔE (kJ/mol)
1	C2-C3-C4-C5 101°; C3-C4-C5-C6 180°	0.00
2	C2-C3-C4-C5 -102°; C3-C4-C5-C6 63°	1.74
3	C2-C3-C4-C5 -102°; C3-C4-C5-C6 68°	1.83
4	C2-C3-C4-C5 85°; C3-C4-C5-C6 66°	5.42

## c1cc(C[C@H]2CC[C@H]3CC[C@@H]32)c2cc3nc[nH]c3cc2c1

conformer	shape	ΔE (kJ/mol)
1	C2-C3-C4-C5 100°; C3-C4-C5-C6 -176°	0.00
2	C2-C3-C4-C5 -102°; C3-C4-C5-C6 65°	2.61
3	C2-C3-C4-C5 -5°; C3-C4-C5-C6 179°	4.50
4	C2-C3-C4-C5 6°; C3-C4-C5-C6 68°	7.58

## c1cc(C[C@H]2CC[C@@H]3CC[C@@H]32)c2cc3nc[nH]c3cc2c1

conformer	shape	ΔE (kJ/mol)
1	C2-C3-C4-C5 -104°; C3-C4-C5-C6 60°	0.00
2	C2-C3-C4-C5 104°; C3-C4-C5-C6 175°	0.34
3	C2-C3-C4-C5 -82°; C3-C4-C5-C6 -176°	2.87
4	C2-C3-C4-C5 -7°; C3-C4-C5-C6 174°	5.69
5	C2-C3-C4-C5 -102°; C3-C4-C5-C6 66°	6.85

## NS(=O)(=O)[C@]1(F)C[C@H]2CC[C@H](Oc3ccccn3)C[C@@H]2C1

conformer	shape	ΔE (kJ/mol)
1	H22-N1-S2-O3 -178°; N1-S2-C5-F6 51°; C10-C11-O12-C13 158°; C11-O12-C13-C14 177°; C7 on C8 equatorial; O12 on C11 equatorial; C21 on C20 equatorial	0.00
2	H22-N1-S2-O3 14°; N1-S2-C5-F6 57°; C10-C11-O12-C13 81°; C11-O12-C13-C14 -178°; C7 on C8 equatorial; O12 on C11 equatorial; C21 on C20 equatorial	0.08
3	H22-N1-S2-O3 -11°; N1-S2-C5-F6 -64°; C10-C11-O12-C13 158°; C11-O12-C13-C14 178°; C7 on C8 equatorial; O12 on C11 equatorial; C21 on C20 equatorial	0.08
4	H22-N1-S2-O3 -177°; N1-S2-C5-F6 51°; C10-C11-O12-C13 81°; C11-O12-C13-C14 180°; C7 on C8 equatorial; O12 on C11 equatorial; C21 on C20 equatorial	0.11

## NS(=O)(=O)[C@]1(F)C[C@H]2CC[C@@H](Oc3ccccn3)C[C@@H]2C1

conformer	shape	ΔE (kJ/mol)
1	H22-N1-S2-O3 -178°; N1-S2-C5-F6 52°; C10-C11-O12-C13 -81°; C11-O12-C13-C14 179°; C7 on C8 equatorial; O12 on C11 axial; C21 on C20 equatorial	0.00
2	H22-N1-S2-O3 -141°; N1-S2-C5-F6 -63°; C10-C11-O12-C13 -158°; C11-O12-C13-C14 -178°; C7 on C8 equatorial; O12 on C11 axial; C21 on C20 equatorial	0.09
3	H22-N1-S2-O3 179°; N1-S2-C5-F6 -59°; C10-C11-O12-C13 -158°; C11-O12-C13-C14 -179°; C7 on C8 equatorial; O12 on C11 axial; C21 on C20 equatorial	0.31
4	H22-N1-S2-O3 123°; N1-S2-C5-F6 -63°; C10-C11-O12-C13 -79°; C11-O12-C13-C14 178°; C7 on C8 equatorial; O12 on C11 axial; C21 on C20 equatorial	0.52